Electron affinities of radicals, calculated (isolated molecules, 298.15 K, ±0.5 kcal/mol)

| radical | anion | electron affinity (kcal/mol) |
| --- | --- | --- |
| [C]#Cc1nccc(CC(C)=O)n1 | [C-]#Cc1nccc(CC(C)=O)n1 | 84.6 |
| C#Cc1nccc([CH]C(C)=O)n1 | C#Cc1nccc([CH-]C(C)=O)n1 | 66.5 |
| C#Cc1nccc(CC([CH2])=O)n1 | C#Cc1nccc(CC([CH2-])=O)n1 | 54.7 |